Calculated conformers (isolated molecules, atoms numbered as in the SMILES, hydrogens last, ±0.004 eV):

F[C@@H]1O[C@@H]1Cc1ccccc1

{"conformer": "1", "shape": "O3-C4-C5-C6 -163°; C4-C5-C6-C7 -99°", "relative_energy_ev": 0.000}
{"conformer": "2", "shape": "O3-C4-C5-C6 78°; C4-C5-C6-C7 105°", "relative_energy_ev": 0.019}
{"conformer": "3", "shape": "O3-C4-C5-C6 -41°; C4-C5-C6-C7 72°", "relative_energy_ev": 0.148}

COC(=O)CSCNC(C)=O

{"conformer": "1", "shape": "C1-O2-C3-O4 2°; O2-C3-C5-S6 95°; C3-C5-S6-C7 55°; C5-S6-C7-N8 48°; S6-C7-N8-C9 91°; hydrogen bond N8-H···O4 2.29 Å", "relative_energy_ev": 0.000}
{"conformer": "2", "shape": "C1-O2-C3-O4 6°; O2-C3-C5-S6 170°; C3-C5-S6-C7 -60°; C5-S6-C7-N8 -66°; S6-C7-N8-C9 98°", "relative_energy_ev": 0.021}
{"conformer": "3", "shape": "C1-O2-C3-O4 1°; O2-C3-C5-S6 -146°; C3-C5-S6-C7 -92°; C5-S6-C7-N8 65°; S6-C7-N8-C9 -166°; hydrogen bond N8-H···O4 2.01 Å", "relative_energy_ev": 0.048}
{"conformer": "4", "shape": "C1-O2-C3-O4 2°; O2-C3-C5-S6 98°; C3-C5-S6-C7 60°; C5-S6-C7-N8 47°; S6-C7-N8-C9 74°", "relative_energy_ev": 0.072}
{"conformer": "5", "shape": "C1-O2-C3-O4 1°; O2-C3-C5-S6 79°; C3-C5-S6-C7 178°; C5-S6-C7-N8 -65°; S6-C7-N8-C9 102°", "relative_energy_ev": 0.130}

C=CC[C@@](O)(OC)C(C)C

{"conformer": "1", "shape": "C1-C2-C3-C4 106°; C2-C3-C4-O5 -58°; C3-C4-O5-H16 44°; C3-C4-O6-C7 -177°; C3-C4-C8-C9 59°", "relative_energy_ev": 0.000}
{"conformer": "2", "shape": "C1-C2-C3-C4 125°; C2-C3-C4-O5 68°; C3-C4-O5-H16 -176°; C3-C4-O6-C7 -55°; C3-C4-C8-C9 -59°", "relative_energy_ev": 0.061}
{"conformer": "3", "shape": "C1-C2-C3-C4 -133°; C2-C3-C4-O5 -177°; C3-C4-O5-H16 50°; C3-C4-O6-C7 -175°; C3-C4-C8-C9 52°", "relative_energy_ev": 0.112}
{"conformer": "4", "shape": "C1-C2-C3-C4 -135°; C2-C3-C4-O5 -172°; C3-C4-O5-H16 -175°; C3-C4-O6-C7 -55°; C3-C4-C8-C9 52°", "relative_energy_ev": 0.114}
{"conformer": "5", "shape": "C1-C2-C3-C4 132°; C2-C3-C4-O5 64°; C3-C4-O5-H16 -178°; C3-C4-O6-C7 -54°; C3-C4-C8-C9 74°", "relative_energy_ev": 0.140}

C=CN(O)c1cccnn1

{"conformer": "1", "shape": "C1-C2-N3-O4 1°; C2-N3-O4-H14 179°; C2-N3-C5-C6 1°; hydrogen bond O4-H···N10 1.84 Å", "relative_energy_ev": 0.000}
{"conformer": "2", "shape": "C1-C2-N3-O4 -11°; C2-N3-O4-H14 95°; C2-N3-C5-C6 159°", "relative_energy_ev": 0.034}
{"conformer": "3", "shape": "C1-C2-N3-O4 145°; C2-N3-O4-H14 -150°; C2-N3-C5-C6 -40°; hydrogen bond O4-H···N10 1.84 Å", "relative_energy_ev": 0.136}
{"conformer": "4", "shape": "C1-C2-N3-O4 172°; C2-N3-O4-H14 104°; C2-N3-C5-C6 147°", "relative_energy_ev": 0.193}

O=C1C[C@@H](c2ccccc2)CCN1S

{"conformer": "1", "shape": "C3-C4-C5-C6 -164°; C12-N13-S14-H27 165°", "relative_energy_ev": 0.000}
{"conformer": "2", "shape": "C3-C4-C5-C6 64°; C12-N13-S14-H27 -163°", "relative_energy_ev": 0.015}
{"conformer": "3", "shape": "C3-C4-C5-C6 -115°; C12-N13-S14-H27 92°", "relative_energy_ev": 0.113}